A relaxed molecule, calculated positions (Å). Atoms in the order of the SMILES, hydrogens last

Positions:
C1 0.440 -1.579 -2.581
O2 -0.633 -1.038 -1.831
C3 -0.272 -0.108 -0.840
C4 -1.577 0.219 -0.122
C5 -2.085 -0.803 0.877
C6 -3.143 -0.286 1.817
O7 -1.687 -1.945 0.932
C8 0.828 -0.617 0.086
P9 1.047 0.370 1.634
C10 2.215 -0.762 2.483
C11 2.236 1.646 1.062
O12 0.277 1.063 -1.428
C13 -0.560 1.726 -2.360
H14 -0.011 -2.088 -3.428
H15 1.012 -2.300 -1.997
H16 1.108 -0.795 -2.943
H17 -2.365 0.341 -0.870
H18 -1.474 1.173 0.397
H19 -3.603 -1.112 2.350
H20 -3.897 0.288 1.278
H21 -2.665 0.387 2.530
H22 1.770 -0.640 -0.466
H23 0.566 -1.629 0.390
H24 1.690 -1.667 2.787
H25 3.055 -1.036 1.842
H26 2.600 -0.276 3.380
H27 1.737 2.310 0.360
H28 3.099 1.197 0.567
H29 2.578 2.229 1.916
H30 -0.976 1.027 -3.086
H31 0.067 2.450 -2.872
H32 -1.376 2.256 -1.864

Bonds of each atom but hydrogen, with their lengths:
C1: O2 1.417, H14 1.086, H15 1.090, H16 1.092
O2: C1 1.417, C3 1.406
C3: O2 1.406, C4 1.525, C8 1.525, O12 1.421
C4: C3 1.525, C5 1.517, H17 1.093, H18 1.091
C5: C4 1.517, C6 1.507, O7 1.211
C6: C5 1.507, H19 1.085, H20 1.090, H21 1.091
O7: C5 1.211
C8: C3 1.525, P9 1.849, H22 1.092, H23 1.089
P9: C8 1.849, C10 1.835, C11 1.836
C10: P9 1.835, H24 1.090, H25 1.092, H26 1.090
C11: P9 1.836, H27 1.088, H28 1.092, H29 1.089
O12: C3 1.421, C13 1.417
C13: O12 1.417, H30 1.090, H31 1.086, H32 1.092

Double bond: C5=O7

SMILES: COC(CC(C)=O)(CP(C)C)OC